Calculated positions (Å), displacements from the relaxed shape (Å), forces (eV/Å, ±0.009) and work on the way back, half of force times distance (eV), a distorted molecule. Atoms in the order of the SMILES, hydrogens last

Nc1ccc([C@@H]2C(=O)NC(=O)[C@H]2F)cc1:

atom	x (Å)	y (Å)	z (Å)	dx (Å)	dy (Å)	dz (Å)	Fx (eV/Å)	Fy (eV/Å)	Fz (eV/Å)	work (eV)
N1	-3.46	-1.51	-1.97	-0.02	0.00	0.01	0.64	1.23	-0.63	0.01
C2	-2.34	-1.14	-1.23	0.02	-0.05	-0.01	-1.18	3.46	-1.34	0.09
C3	-1.91	0.25	-1.29	-0.02	0.03	0.03	0.48	-2.36	0.53	0.03
C4	-0.79	0.63	-0.59	-0.01	0.00	0.01	0.20	-0.34	0.23	0.00
C5	-0.07	-0.27	0.24	0.02	-0.01	0.01	-1.11	-0.30	-0.51	0.01
C6	1.16	0.18	0.98	0.02	0.02	0.01	-0.91	-1.38	-0.11	0.02
C7	1.04	1.52	1.65	-0.01	0.00	0.00	0.00	0.06	0.26	0.00
O8	0.10	1.99	2.23	-0.01	0.00	-0.01	0.25	-0.01	-0.15	0.00
N9	2.28	2.12	1.51	0.00	-0.02	0.00	0.18	1.43	0.86	0.01
C10	3.20	1.41	0.75	0.01	-0.03	0.01	-1.45	0.25	0.13	0.01
O11	4.34	1.70	0.60	-0.01	-0.01	0.03	1.57	0.19	-0.21	0.01
C12	2.40	0.28	0.14	-0.01	0.00	0.01	1.08	-0.97	-0.83	0.01
F13	3.20	-0.89	0.14	0.04	-0.02	0.00	-0.93	0.95	-0.04	0.03
C14	-0.57	-1.58	0.32	0.00	-0.01	-0.01	1.12	1.39	0.21	0.01
C15	-1.68	-1.97	-0.43	0.00	0.01	-0.04	1.06	-1.95	1.47	0.04
H16	-3.93	-2.29	-1.63	0.01	0.01	-0.03	-0.79	-1.11	0.42	0.02
H17	-4.07	-0.75	-2.24	0.00	0.03	0.02	0.30	-0.43	0.20	0.00
H18	-2.42	0.90	-1.95	-0.01	-0.03	0.00	-0.41	0.70	-0.42	0.01
H19	-0.46	1.64	-0.66	-0.01	-0.02	0.01	0.10	0.47	-0.02	0.01
H20	1.33	-0.58	1.77	-0.03	-0.02	0.00	0.20	0.40	-0.14	0.01
H21	2.52	3.01	1.98	0.01	0.00	0.02	-0.20	-0.91	-0.51	0.01
H22	2.17	0.54	-0.93	-0.01	0.02	-0.02	0.17	-0.27	0.75	0.01
H23	-0.04	-2.26	0.97	0.02	0.01	0.00	-0.18	-0.30	-0.04	0.00
H24	-1.99	-3.00	-0.32	0.04	0.00	-0.02	-0.18	-0.20	-0.10	0.00

Sum of the work: 0.35 eV. Energy above the relaxed shape: 0.33 eV